Enthalpies of homolysis, calculated (isolated molecules, 298.15 K, ±0.5 kcal/mol)

CP(C)C1C(=O)OCC1C1CO1

bond  radicals formed                  enthalpy of homolysis (kcal/mol)
C-P   C[P]C + O=C1[CH]C(C2CO2)CO1      70.3
C-P   [CH3] + C[P]C1C(=O)OCC1C1CO1     74.8
C-H   CP(C)[C]1C(=O)OCC1C1CO1 + [H]    89.0
C-C   CP(C)C1[CH]COC1=O + [CH]1CO1     93.5
C-H   CP(C)C1[C](C2CO2)COC1=O + [H]    94.3
C-H   CP(C)C1C(=O)O[CH]C1C1CO1 + [H]   97.9
C-H   [CH2]P(C)C1C(=O)OCC1C1CO1 + [H]  99.0
C-H   CP(C)C1C(=O)OCC1[C]1CO1 + [H]    103.0
C-H   CP(C)C1C(=O)OCC1C1[CH]O1 + [H]   104.4

CP(C)C1C(=O)OCC1[Si](C)(C)C

bond  radicals formed                        enthalpy of homolysis (kcal/mol)
C-P   C[P]C + C[Si](C)(C)C1[CH]C(=O)OC1      65.9
C-P   [CH3] + C[P]C1C(=O)OCC1[Si](C)(C)C     74.2
C-H   CP(C)[C]1C(=O)OCC1[Si](C)(C)C + [H]    85.8
C-Si  CP(C)C1[CH]COC1=O + C[Si](C)C          86.7
C-H   CP(C)C1[C]([Si](C)(C)C)COC1=O + [H]    90.6
C-Si  C[Si](C)C1COC(=O)C1P(C)C + [CH3]       92.9
C-H   CP(C)C1C(=O)O[CH]C1[Si](C)(C)C + [H]   94.0
C-H   [CH2]P(C)C1C(=O)OCC1[Si](C)(C)C + [H]  98.1
C-H   [CH2][Si](C)(C)C1COC(=O)C1P(C)C + [H]  101.1

CP(C)C1COC(=O)C1[N+](=O)[O-]

bond  radicals formed                         enthalpy of homolysis (kcal/mol)
C-N   CP(C)C1[CH]C(=O)OC1 + O=[N+][O-]        50.4
C-P   C[P]C + O=C1OC[CH]C1[N+](=O)[O-]        72.4
C-P   [CH3] + C[P]C1COC(=O)C1[N+](=O)[O-]     75.4
C-H   CP(C)[C]1COC(=O)C1[N+](=O)[O-] + [H]    92.5
C-H   CP(C)C1COC(=O)[C]1[N+](=O)[O-] + [H]    95.8
C-H   [CH2]P(C)C1COC(=O)C1[N+](=O)[O-] + [H]  98.0
C-H   CP(C)C1[CH]OC(=O)C1[N+](=O)[O-] + [H]   98.3

CS(=O)(=O)C1C(=O)OCC1CF

bond  radicals formed                    enthalpy of homolysis (kcal/mol)
C-S   C[S](=O)=O + O=C1[CH]C(CF)CO1      66.7
C-S   [CH3] + O=C1OCC(CF)C1[S](=O)=O     75.5
C-C   CS(=O)(=O)C1[CH]COC1=O + [CH2]F    89.9
C-H   CS(=O)(=O)C1[C](CF)COC1=O + [H]    97.1
C-H   CS(=O)(=O)[C]1C(=O)OCC1CF + [H]    97.5
C-H   CS(=O)(=O)C1C(=O)O[CH]C1CF + [H]   98.5
C-H   CS(=O)(=O)C1C(=O)OCC1[CH]F + [H]   100.9
C-H   [CH2]S(=O)(=O)C1C(=O)OCC1CF + [H]  104.8
C-F   [CH2]C1COC(=O)C1S(C)(=O)=O + [F]   113.1